## Calculated reaction thermochemistry (isolated molecules, 298.15 K, ±3 kJ/mol)

reaction	type	ΔH (kJ/mol)	ΔG (kJ/mol)
COC(=N)CP(C)C + chlorine (ClCl) → COC(=N)CP(C)CCl + hydrogen chloride (Cl)	chlorination of a saturated carbon	-112	-109
CSC1CCC(c2ccccc2)CC1 + chlorine (ClCl) → CSC1CCC(c2cccc(Cl)c2)CC1 + hydrogen chloride (Cl)	chlorination of the aromatic ring	-124	-121